Computed conformers (isolated molecules, atoms numbered as in the SMILES, hydrogens last, ±0.1 kcal/mol)

OCc1ccnc(-c2ccc(Cl)cc2)n1:

| conformer | shape | ΔE (kcal/mol) |
| --- | --- | --- |
| 1 | H16-O1-C2-C3 -3°; O1-C2-C3-C4 -177°; N6-C7-C8-C9 -2°; hydrogen bond O1-H···N15 2.00 Å | 0.00 |
| 2 | H16-O1-C2-C3 179°; O1-C2-C3-C4 -1°; N6-C7-C8-C9 -2° | 1.12 |

O=[N+]([O-])[C@H]1C[C@H]2CC[C@H]3CCC[C@@]3(CCc3ccccc3)[C@H]21:

| conformer | shape | ΔE (kcal/mol) |
| --- | --- | --- |
| 1 | O1-N2-C4-C5 13°; C12-C13-C14-C15 -160°; C13-C14-C15-C16 -175°; C14-C15-C16-C17 77° | 0.00 |
| 2 | O1-N2-C4-C5 14°; C12-C13-C14-C15 -155°; C13-C14-C15-C16 -66°; C14-C15-C16-C17 -68° | 0.10 |
| 3 | O1-N2-C4-C5 9°; C12-C13-C14-C15 177°; C13-C14-C15-C16 170°; C14-C15-C16-C17 -98° | 0.80 |
| 4 | O1-N2-C4-C5 -168°; C12-C13-C14-C15 -179°; C13-C14-C15-C16 63°; C14-C15-C16-C17 -114° | 1.37 |

O=[N+]([O-])[C@H]1C[C@@H]2CC[C@H]3CCC[C@]3(CCc3ccccc3)[C@H]21:

| conformer | shape | ΔE (kcal/mol) |
| --- | --- | --- |
| 1 | O1-N2-C4-C5 -22°; C12-C13-C14-C15 -41°; C13-C14-C15-C16 -176°; C14-C15-C16-C17 -88°; C5 on C6 equatorial; C10 on C9 equatorial; C12 on C13 equatorial; C14 on C13 axial; C4 on C22 equatorial | 0.00 |
| 2 | O1-N2-C4-C5 -29°; C12-C13-C14-C15 -47°; C13-C14-C15-C16 93°; C14-C15-C16-C17 -125°; C5 on C6 equatorial; C10 on C9 equatorial; C12 on C13 equatorial; C14 on C13 axial; C4 on C22 equatorial | 1.54 |

O=[N+]([O-])[C@H]1C[C@@H]2CC[C@H]3CCC[C@@]3(CCc3ccccc3)[C@H]21:

| conformer | shape | ΔE (kcal/mol) |
| --- | --- | --- |
| 1 | O1-N2-C4-C5 -6°; C12-C13-C14-C15 -179°; C13-C14-C15-C16 -80°; C14-C15-C16-C17 -56°; C5 on C6 equatorial; C10 on C9 equatorial; C12 on C13 axial; C14 on C13 equatorial; C4 on C22 equatorial | 0.00 |
| 2 | O1-N2-C4-C5 176°; C12-C13-C14-C15 -172°; C13-C14-C15-C16 -75°; C14-C15-C16-C17 -57°; C5 on C6 equatorial; C10 on C9 equatorial; C12 on C13 axial; C14 on C13 equatorial; C4 on C22 equatorial | 0.13 |
| 3 | O1-N2-C4-C5 -14°; C12-C13-C14-C15 70°; C13-C14-C15-C16 -180°; C14-C15-C16-C17 -88°; C5 on C6 equatorial; C10 on C9 equatorial; C12 on C13 axial; C14 on C13 equatorial; C4 on C22 equatorial | 1.15 |
| 4 | O1-N2-C4-C5 -4°; C12-C13-C14-C15 75°; C13-C14-C15-C16 80°; C14-C15-C16-C17 33°; C5 on C6 equatorial; C10 on C9 equatorial; C12 on C13 axial; C14 on C13 equatorial; C4 on C22 equatorial | 1.31 |
| 5 | O1-N2-C4-C5 -20°; C12-C13-C14-C15 58°; C13-C14-C15-C16 -86°; C14-C15-C16-C17 -58°; C5 on C6 equatorial; C10 on C9 equatorial; C12 on C13 axial; C14 on C13 equatorial; C4 on C22 equatorial | 1.46 |